Conformers (computed, gas phase, atoms numbered as in the SMILES, hydrogens last, ±0.004 eV)

CC(=O)[C@H](O)[C@@H](O)CCO

| conformer | shape | ΔE (eV) |
| --- | --- | --- |
| 1 | C1-C2-C4-O5 173°; C2-C4-O5-H15 10°; C2-C4-C6-O7 57°; C4-C6-O7-H17 52°; C4-C6-C8-C9 175°; hydrogen bond O5-H···O3 1.96 Å | 0.000 |
| 2 | C1-C2-C4-O5 174°; C2-C4-O5-H15 8°; C2-C4-C6-O7 53°; C4-C6-O7-H17 57°; C4-C6-C8-C9 55°; hydrogen bond O5-H···O3 1.96 Å | 0.012 |
| 3 | C1-C2-C4-O5 14°; C2-C4-O5-H15 -84°; C2-C4-C6-O7 71°; C4-C6-O7-H17 160°; C4-C6-C8-C9 176°; hydrogen bond O5-H···O7 2.13 Å; hydrogen bond O7-H···O10 1.90 Å | 0.049 |
| 4 | C1-C2-C4-O5 174°; C2-C4-O5-H15 8°; C2-C4-C6-O7 61°; C4-C6-O7-H17 49°; C4-C6-C8-C9 88°; hydrogen bond O5-H···O3 1.96 Å; hydrogen bond O7-H···O5 2.27 Å | 0.066 |
| 5 | C1-C2-C4-O5 174°; C2-C4-O5-H15 9°; C2-C4-C6-O7 51°; C4-C6-O7-H17 59°; C4-C6-C8-C9 59°; hydrogen bond O5-H···O3 1.96 Å | 0.096 |

CC(=O)[C@H](O)[C@H](O)C[N+](=O)[O-]

| conformer | shape | ΔE (eV) |
| --- | --- | --- |
| 1 | C1-C2-C4-O5 -167°; C2-C4-O5-H16 -8°; C2-C4-C6-O7 -65°; C4-C6-O7-H18 178°; C4-C6-C8-N9 -173°; hydrogen bond O5-H···O3 1.93 Å; hydrogen bond O7-H···O11 2.07 Å | 0.000 |
| 2 | C1-C2-C4-O5 -176°; C2-C4-O5-H16 0°; C2-C4-C6-O7 -68°; C4-C6-O7-H18 -74°; C4-C6-C8-N9 60°; hydrogen bond O5-H···O3 1.93 Å; hydrogen bond O7-H···O11 2.00 Å | 0.013 |
| 3 | C1-C2-C4-O5 -30°; C2-C4-O5-H16 -178°; C2-C4-C6-O7 -179°; C4-C6-O7-H18 178°; C4-C6-C8-N9 -178°; hydrogen bond O7-H···O11 2.05 Å | 0.067 |
| 4 | C1-C2-C4-O5 14°; C2-C4-O5-H16 -82°; C2-C4-C6-O7 65°; C4-C6-O7-H18 175°; C4-C6-C8-N9 -169°; hydrogen bond O5-H···O7 2.21 Å; hydrogen bond O7-H···O11 2.06 Å | 0.068 |
| 5 | C1-C2-C4-O5 -180°; C2-C4-O5-H16 1°; C2-C4-C6-O7 -179°; C4-C6-O7-H18 -50°; C4-C6-C8-N9 -175°; hydrogen bond O5-H···O3 1.99 Å | 0.070 |